## Bonds broken and formed, computed (isolated molecules, 298.15 K, bond dissociation enthalpies in kJ/mol, from a machine-learned potential, ±2 kJ/mol)

CSc1ccc2cc(N(C)C)oc2c1 + ClCl → Cl + CSc1ccc2cc(N(C)CCl)oc2c1: ΔH -134.4 kJ/mol
  broken: H-C in CSc1ccc2cc(N(C)C)oc2c1 385.4, Cl-Cl in ClCl 242.0
  formed: H-Cl in Cl 431.1, C-Cl in CSc1ccc2cc(N(C)CCl)oc2c1 330.7

COCC(C)OO + ClCl → CC(COCCl)OO + Cl: ΔH -130.3 kJ/mol
  broken: C-H in COCC(C)OO 407.0, Cl-Cl in ClCl 242.0
  formed: C-Cl in CC(COCCl)OO 348.2, H-Cl in Cl 431.1